# Conformers (computed, isolated molecules, atoms numbered as in the SMILES, hydrogens last, ±0.1 kcal/mol)

## CC(=O)/N=C\C=C\c1cccs1

conformer	shape	energy above the lowest (kcal/mol)
1	C1-C2-N4-C5 115°; N4-C5-C6-C7 -177°; C6-C7-C8-C9 -180°	0.00
2	C1-C2-N4-C5 117°; N4-C5-C6-C7 -177°; C6-C7-C8-C9 4°	0.88
3	C1-C2-N4-C5 -90°; N4-C5-C6-C7 -29°; C6-C7-C8-C9 178°	2.62

## CO[C@H]1C[C@H](OC(C)=O)C(=O)O1

conformer	shape	energy above the lowest (kcal/mol)
1	C1-O2-C3-C4 179°; C4-C5-O6-C7 -68°; C5-O6-C7-C8 -176°	0.00
2	C1-O2-C3-C4 179°; C4-C5-O6-C7 152°; C5-O6-C7-C8 174°	0.00
3	C1-O2-C3-C4 179°; C4-C5-O6-C7 83°; C5-O6-C7-C8 178°	0.01
4	C1-O2-C3-C4 175°; C4-C5-O6-C7 -65°; C5-O6-C7-C8 -178°	0.71
5	C1-O2-C3-C4 176°; C4-C5-O6-C7 84°; C5-O6-C7-C8 179°	1.74